## Electron affinities of radicals, calculated (isolated molecules, 298.15 K, ±0.5 kcal/mol)

radical: anion, electron affinity (kcal/mol)
- CN(C)N1CCC([S])C1: CN(C)N1CCC([S-])C1, 52.1
- CSC(O)[CH]C(C)=O: CSC(O)[CH-]C(C)=O, 57.1
- CS(=O)(=O)[CH]NS(=O)(=O)c1cccc(F)c1: CS(=O)(=O)[CH-]NS(=O)(=O)c1cccc(F)c1, 57.2
- [CH2]C(=O)CC(O)SC: [CH2-]C(=O)CC(O)SC, 58.6
- [CH2]S(=O)(=O)CNS(=O)(=O)c1cccc(F)c1: [CH2-]S(=O)(=O)CNS(=O)(=O)c1cccc(F)c1, 67.2
- CSC([O])CC(C)=O: CSC([O-])CC(C)=O, 68.1
- CS(=O)(=O)C[N]S(=O)(=O)c1cccc(F)c1: CS(=O)(=O)C[N-]S(=O)(=O)c1cccc(F)c1, 94.1